# Calculated conformers (gas phase, atoms numbered as in the SMILES, hydrogens last, from a machine-learned potential, ±0.1 kcal/mol)

## C=C[C@H]1C=C1C#N

{"conformer": "1", "shape": "C1-C2-C3-C4 151°", "delta_e_kcal_per_mol": 0.00}
{"conformer": "2", "shape": "C1-C2-C3-C4 -52°", "delta_e_kcal_per_mol": 0.97}

## C=C[C@H]1C=C1C(=O)OC

{"conformer": "1", "shape": "C1-C2-C3-C4 150°; C4-C5-C6-O7 -5°; C5-C6-O8-C9 -180°", "delta_e_kcal_per_mol": 0.00}
{"conformer": "2", "shape": "C1-C2-C3-C4 148°; C4-C5-C6-O7 178°; C5-C6-O8-C9 -180°", "delta_e_kcal_per_mol": 0.18}
{"conformer": "3", "shape": "C1-C2-C3-C4 -45°; C4-C5-C6-O7 -7°; C5-C6-O8-C9 -179°", "delta_e_kcal_per_mol": 1.00}
{"conformer": "4", "shape": "C1-C2-C3-C4 -68°; C4-C5-C6-O7 162°; C5-C6-O8-C9 180°", "delta_e_kcal_per_mol": 1.27}

## C=C[C@H]1C=C1[C@@H]1CO1

{"conformer": "1", "shape": "C1-C2-C3-C4 148°; C4-C5-C6-C7 -155°", "delta_e_kcal_per_mol": 0.00}
{"conformer": "2", "shape": "C1-C2-C3-C4 150°; C4-C5-C6-C7 66°", "delta_e_kcal_per_mol": 0.72}
{"conformer": "3", "shape": "C1-C2-C3-C4 152°; C4-C5-C6-C7 -17°", "delta_e_kcal_per_mol": 2.03}

## C=C[C@H]1C=C1C=O

{"conformer": "1", "shape": "C1-C2-C3-C4 149°; C4-C5-C6-O7 -13°", "delta_e_kcal_per_mol": 0.00}
{"conformer": "2", "shape": "C1-C2-C3-C4 -67°; C4-C5-C6-O7 173°", "delta_e_kcal_per_mol": 0.06}
{"conformer": "3", "shape": "C1-C2-C3-C4 75°; C4-C5-C6-O7 176°", "delta_e_kcal_per_mol": 2.42}

## C=C[C@H]1C=C1COC

{"conformer": "1", "shape": "C1-C2-C3-C4 150°; C4-C5-C6-O7 3°; C5-C6-O7-C8 71°", "delta_e_kcal_per_mol": 0.00}
{"conformer": "2", "shape": "C1-C2-C3-C4 151°; C4-C5-C6-O7 0°; C5-C6-O7-C8 -70°", "delta_e_kcal_per_mol": 0.02}
{"conformer": "3", "shape": "C1-C2-C3-C4 151°; C4-C5-C6-O7 2°; C5-C6-O7-C8 -179°", "delta_e_kcal_per_mol": 0.24}
{"conformer": "4", "shape": "C1-C2-C3-C4 152°; C4-C5-C6-O7 133°; C5-C6-O7-C8 75°", "delta_e_kcal_per_mol": 0.34}

## C=C[C@H]1C=C1N(C)C

{"conformer": "1", "shape": "C1-C2-C3-C4 151°; C4-C5-N6-C7 159°", "delta_e_kcal_per_mol": 0.00}
{"conformer": "2", "shape": "C1-C2-C3-C4 151°; C4-C5-N6-C7 -19°", "delta_e_kcal_per_mol": 0.10}